Geometry and vibrations of OC[C@H](Br)c1ccccc1, C8H9BrO (calculated, isolated molecules, Å, at the energy minimum):

Vibrational wavenumbers, cm⁻¹: 38, 88, 123, 153, 236, 255, 327, 385, 409, 418, 519, 611, 621, 640, 709, 772, 857, 859, 929, 962, 989, 1009, 1018, 1050, 1068, 1104, 1111, 1175, 1188, 1201, 1213, 1270, 1288, 1340, 1364, 1394, 1428, 1488, 1500, 1533, 1633, 1653, 3026, 3092, 3123, 3176, 3181, 3191, 3201, 3211, 3794
Zero-point energy: 400 kJ/mol
Entropy at 298.15 K (vibrations below 60 cm^-1 counted as 60): 410.4 J/(mol K)
Rotational constants (GHz): 1.702, 0.552, 0.490

19
OC[C@H](Br)c1ccccc1
Br 1.0423 2.0793 -1.8313
H -2.2863 0.5139 0.1705
H -0.2492 -1.5049 -1.9490
H -2.4220 0.0217 2.5862
C -0.1088 0.5379 -1.3996
H 1.9670 0.0585 0.3138
H 1.8314 -0.4520 2.7211
C 0.9281 -0.2479 2.1641
C -1.4619 0.0190 2.0904
C 1.0041 0.0294 0.8061
H 0.8847 0.2889 -3.7845
C -1.3852 0.2972 0.7292
O 0.3456 -0.4789 -3.5713
H -1.0841 0.8305 -1.7788
H 1.4135 -0.9124 -1.8420
C -0.3055 -0.2544 2.8094
H -0.3624 -0.4653 3.8677
C 0.4035 -0.6621 -2.1786
C -0.1547 0.3017 0.0766